**Proton affinities of c1ccc(Cc2ccnc3c2CCCCS3)cc1, computed (gas phase, 298.15 K, from a machine-learned potential, ±0.7 kcal/mol)**

ion formed,atom,proton affinity (kcal/mol)
c1ccc(Cc2cc[nH+]c3c2CCCCS3)cc1,N,234.9
c1ccc(Cc2ccnc3c2CCCC[SH+]3)cc1,S,209.9